Conformers (computed, isolated molecules, atoms numbered as in the SMILES, hydrogens last, from a machine-learned potential, ±0.4 kJ/mol)

**O=S(=O)(c1ccccc1)[C@@H]1CCC[C@H]2C[C@@H]2C1**

| conformer | shape | relative energy (kJ/mol) |
| --- | --- | --- |
| 1 | O1-S2-C4-C5 -25°; O1-S2-C10-C11 177° | 0.00 |
| 2 | O1-S2-C4-C5 14°; O1-S2-C10-C11 70° | 0.50 |
| 3 | O1-S2-C4-C5 168°; O1-S2-C10-C11 53° | 0.79 |
| 4 | O1-S2-C4-C5 14°; O1-S2-C10-C11 83° | 2.93 |
| 5 | O1-S2-C4-C5 166°; O1-S2-C10-C11 64° | 3.85 |

**O=S(=O)(c1ccccc1)[C@@H]1CCC[C@H]2C[C@H]2C1**

| conformer | shape | relative energy (kJ/mol) |
| --- | --- | --- |
| 1 | O1-S2-C4-C5 -148°; O1-S2-C10-C11 -179° | 0.00 |
| 2 | O1-S2-C4-C5 12°; O1-S2-C10-C11 72° | 2.51 |
| 3 | O1-S2-C4-C5 -155°; O1-S2-C10-C11 -50° | 2.79 |
| 4 | O1-S2-C4-C5 11°; O1-S2-C10-C11 72° | 3.28 |
| 5 | O1-S2-C4-C5 28°; O1-S2-C10-C11 -47° | 3.61 |

**C=C[C@@H]1CS[C@]23[C@@H](CC[C@@]2(C(=O)O)C(F)(F)F)C[C@H](C(F)F)[C@H]13**

| conformer | shape | relative energy (kJ/mol) |
| --- | --- | --- |
| 1 | C1-C2-C3-C4 -121°; C9-C10-C11-O12 -176°; C10-C11-O13-H35 177°; C9-C10-C14-F15 160°; C18-C19-C20-F21 62° | 0.00 |
| 2 | C1-C2-C3-C4 -124°; C9-C10-C11-O12 -175°; C10-C11-O13-H35 177°; C9-C10-C14-F15 -85°; C18-C19-C20-F21 -32° | 4.99 |
| 3 | C1-C2-C3-C4 -37°; C9-C10-C11-O12 6°; C10-C11-O13-H35 -175°; C9-C10-C14-F15 37°; C18-C19-C20-F21 -179° | 11.93 |
| 4 | C1-C2-C3-C4 -118°; C9-C10-C11-O12 -176°; C10-C11-O13-H35 177°; C9-C10-C14-F15 -79°; C18-C19-C20-F21 -56° | 13.65 |

**C=C[C@@H]1CS[C@]23[C@@H](CC[C@]2(C(=O)O)C(F)(F)F)C[C@@H](C(F)F)[C@H]13**

| conformer | shape | relative energy (kJ/mol) |
| --- | --- | --- |
| 1 | C1-C2-C3-C4 -113°; C9-C10-C11-O12 162°; C10-C11-O13-H35 -178°; C9-C10-C14-F15 -169°; C18-C19-C20-F21 58° | 0.00 |
| 2 | C1-C2-C3-C4 -117°; C9-C10-C11-O12 -10°; C10-C11-O13-H35 178°; C9-C10-C14-F15 77°; C18-C19-C20-F21 58° | 0.53 |
| 3 | C1-C2-C3-C4 -111°; C9-C10-C11-O12 162°; C10-C11-O13-H35 -177°; C9-C10-C14-F15 -45°; C18-C19-C20-F21 180° | 4.36 |
| 4 | C1-C2-C3-C4 -12°; C9-C10-C11-O12 0°; C10-C11-O13-H35 5°; C9-C10-C14-F15 -169°; C18-C19-C20-F21 179° | 8.52 |
| 5 | C1-C2-C3-C4 -26°; C9-C10-C11-O12 -10°; C10-C11-O13-H35 177°; C9-C10-C14-F15 -164°; C18-C19-C20-F21 -179° | 10.20 |

**C#C[C@@H]1CC[C@@H](C(C)=O)[C@H](NC(C)=O)C1**

| conformer | shape | relative energy (kJ/mol) |
| --- | --- | --- |
| 1 | C5-C6-C7-C8 40°; C6-C10-N11-C12 90°; C10-N11-C12-C13 -168°; C2 on C3 equatorial; C7 on C6 equatorial; N11 on C10 equatorial | 0.00 |
| 2 | C5-C6-C7-C8 -85°; C6-C10-N11-C12 -59°; C10-N11-C12-C13 173°; C2 on C3 equatorial; C7 on C6 equatorial; N11 on C10 equatorial | 0.52 |
| 3 | C5-C6-C7-C8 -88°; C6-C10-N11-C12 73°; C10-N11-C12-C13 -177°; C2 on C3 axial; C7 on C6 axial; N11 on C10 axial | 1.56 |
| 4 | C5-C6-C7-C8 -119°; C6-C10-N11-C12 153°; C10-N11-C12-C13 175°; C2 on C3 equatorial; C7 on C6 equatorial; N11 on C10 equatorial | 9.30 |

**C#C[C@@H]1CC[C@H](C(C)=O)[C@@H](NC(C)=O)C1**

| conformer | shape | relative energy (kJ/mol) |
| --- | --- | --- |
| 1 | C5-C6-C7-C8 68°; C6-C10-N11-C12 60°; C10-N11-C12-C13 -172°; C2 on C3 axial; C7 on C6 equatorial; N11 on C10 equatorial | 0.00 |
| 2 | C5-C6-C7-C8 -39°; C6-C10-N11-C12 -160°; C10-N11-C12-C13 174°; C2 on C3 axial; C7 on C6 equatorial; N11 on C10 equatorial | 2.20 |
| 3 | C5-C6-C7-C8 156°; C6-C10-N11-C12 -77°; C10-N11-C12-C13 -178°; C2 on C3 equatorial; C7 on C6 axial; N11 on C10 axial | 8.85 |
| 4 | C5-C6-C7-C8 106°; C6-C10-N11-C12 -122°; C10-N11-C12-C13 5°; C2 on C3 axial; C7 on C6 equatorial; N11 on C10 equatorial | 9.68 |
| 5 | C5-C6-C7-C8 97°; C6-C10-N11-C12 -153°; C10-N11-C12-C13 180°; C2 on C3 axial; C7 on C6 equatorial; N11 on C10 equatorial | 13.33 |